Acidities of CC(C)(CS(C)(=O)=O)C(F)(F)F, computed (gas phase, 298.15 K, from a machine-learned potential, ±0.02 eV)

ion formed: atom, deprotonation enthalpy (eV)
- CC(C)([CH-]S(C)(=O)=O)C(F)(F)F: C, 15.535
- [CH2-]S(=O)(=O)CC(C)(C)C(F)(F)F: C, 15.577